A molecule relaxed and distorted, computed positions (nm). Atoms in the order of the SMILES, hydrogens last

CC#C[C@@H](O)/C=C/CC(=O)O

218.8 kJ/mol higher:
{"atoms": ["C", "C", "C", "C", "O", "C", "C", "C", "C", "O", "O", "H", "H", "H", "H", "H", "H", "H", "H", "H", "H"],
 "positions": [[-0.3012, 0.1747, -0.1706], [-0.1922, 0.1726, -0.0747], [-0.1058, 0.1778, 0.0068], [0.0006, 0.1803, 0.112], [-0.0503, 0.184, 0.2437], [0.1067, 0.0619, 0.0926], [0.0947, -0.0272, 0.0101], [0.1953, -0.1394, -0.0072], [0.1399, -0.2779, -0.0168], [0.0119, -0.2996, -0.0116], [0.2219, -0.3714, -0.0112], [-0.2793, 0.2379, -0.2521], [-0.3113, 0.0646, -0.2212], [-0.401, 0.1903, -0.1294], [0.0581, 0.2764, 0.1045], [-0.1047, 0.093, 0.2515], [0.1807, 0.0692, 0.1692], [0.0089, -0.0317, -0.0754], [0.2539, -0.1363, -0.1047], [0.2699, -0.1302, 0.0568], [0.1751, -0.4518, -0.0095]]}

Relaxed:
{"atoms": ["C", "C", "C", "C", "O", "C", "C", "C", "C", "O", "O", "H", "H", "H", "H", "H", "H", "H", "H", "H", "H"],
 "positions": [[-0.3004, 0.1693, -0.168], [-0.1912, 0.173, -0.071], [-0.1014, 0.1767, 0.0092], [0.0054, 0.1782, 0.1097], [-0.0471, 0.1781, 0.2424], [0.1038, 0.0654, 0.0936], [0.0966, -0.0303, 0.0015], [0.1963, -0.1411, -0.0095], [0.1315, -0.2771, -0.011], [0.0136, -0.2994, -0.0141], [0.2244, -0.3751, -0.0103], [-0.2817, 0.239, -0.2494], [-0.3113, 0.0695, -0.21], [-0.3943, 0.1968, -0.1206], [0.059, 0.273, 0.1024], [-0.1004, 0.0987, 0.2513], [0.1834, 0.0652, 0.1673], [0.0155, -0.0297, -0.0702], [0.2536, -0.1332, -0.1023], [0.2689, -0.1384, 0.0717], [0.1758, -0.4584, -0.0127]]}